Isomers, computed (isolated molecules, 298.15 K, machine-learned potential, ±0.01 eV):

**C7H12O2**

isomer: relative enthalpy (eV)
CCCC(=O)/C=C(/C)O: 0.000
CCCC(=O)/C=C(\C)O: 0.439

**C16H17N5O2S**

NS(=O)(=O)c1nccn1/C=C\c1ccccc1NCc1ccc[nH]1: 0.000
NS(=O)(=O)c1nccn1/C=C/c1ccccc1NCc1ccc[nH]1: 0.193

**C7H10O4S**

COC(=O)[C@H](C=O)/C=C\[S@](C)=O: 0.000
COC(=O)[C@H](C=O)/C=C\[S@@](C)=O: 0.039
COC(=O)[C@H](C=O)/C=C/[S@](C)=O: 0.058
COC(=O)[C@H](C=O)/C=C/[S@@](C)=O: 0.081